**Conformers, calculated (isolated molecules, atoms numbered as in the SMILES, hydrogens last, ±0.4 kJ/mol)**

CC(=O)OCC(O)(O)C=O

conformer,shape,energy above the lowest (kJ/mol)
1,C1-C2-O4-C5 -177°; C2-O4-C5-C6 -89°; O4-C5-C6-O7 176°; C5-C6-O7-H16 137°; C5-C6-O8-H17 36°; hydrogen bond O7-H···O10 2.08 Å; hydrogen bond O8-H···O3 2.09 Å,0.0
2,C1-C2-O4-C5 -178°; C2-O4-C5-C6 -84°; O4-C5-C6-O7 -58°; C5-C6-O7-H16 125°; C5-C6-O8-H17 152°; hydrogen bond O7-H···O10 1.98 Å,1.3
3,C1-C2-O4-C5 179°; C2-O4-C5-C6 69°; O4-C5-C6-O7 31°; C5-C6-O7-H16 144°; C5-C6-O8-H17 46°; hydrogen bond O7-H···O10 2.13 Å; hydrogen bond O8-H···O3 1.86 Å,5.4
4,C1-C2-O4-C5 -179°; C2-O4-C5-C6 179°; O4-C5-C6-O7 -70°; C5-C6-O7-H16 125°; C5-C6-O8-H17 151°; hydrogen bond O7-H···O10 2.02 Å,5.8
5,C1-C2-O4-C5 -177°; C2-O4-C5-C6 -86°; O4-C5-C6-O7 -51°; C5-C6-O7-H16 -154°; C5-C6-O8-H17 -121°; hydrogen bond O8-H···O10 1.97 Å,7.8

CC(=O)OCC(O)(O)Cl

conformer,shape,energy above the lowest (kJ/mol)
1,C1-C2-O4-C5 -179°; C2-O4-C5-C6 -66°; O4-C5-C6-O7 -151°; C5-C6-O7-H15 -160°; C5-C6-O8-H16 -42°; hydrogen bond O8-H···O3 1.80 Å,0.0
2,C1-C2-O4-C5 173°; C2-O4-C5-C6 86°; O4-C5-C6-O7 -55°; C5-C6-O7-H15 -28°; C5-C6-O8-H16 -166°; hydrogen bond O7-H···O3 1.96 Å,1.0
3,C1-C2-O4-C5 179°; C2-O4-C5-C6 -179°; O4-C5-C6-O7 -174°; C5-C6-O7-H15 174°; C5-C6-O8-H16 58°,7.7
4,C1-C2-O4-C5 174°; C2-O4-C5-C6 -119°; O4-C5-C6-O7 -175°; C5-C6-O7-H15 174°; C5-C6-O8-H16 57°,8.0
5,C1-C2-O4-C5 175°; C2-O4-C5-C6 -115°; O4-C5-C6-O7 -54°; C5-C6-O7-H15 49°; C5-C6-O8-H16 -173°,14.0

CC(=O)OCC(O)(O)F

conformer,shape,energy above the lowest (kJ/mol)
1,C1-C2-O4-C5 -179°; C2-O4-C5-C6 -69°; O4-C5-C6-O7 -148°; C5-C6-O7-H15 -156°; C5-C6-O8-H16 -42°; hydrogen bond O8-H···O3 1.83 Å,0.0
2,C1-C2-O4-C5 -177°; C2-O4-C5-C6 -70°; O4-C5-C6-O7 90°; C5-C6-O7-H15 -37°; C5-C6-O8-H16 167°; hydrogen bond O7-H···O3 1.82 Å,4.7
3,C1-C2-O4-C5 180°; C2-O4-C5-C6 -177°; O4-C5-C6-O7 -53°; C5-C6-O7-H15 49°; C5-C6-O8-H16 -170°,12.9
4,C1-C2-O4-C5 176°; C2-O4-C5-C6 -131°; O4-C5-C6-O7 -52°; C5-C6-O7-H15 49°; C5-C6-O8-H16 -169°,14.7
5,C1-C2-O4-C5 -179°; C2-O4-C5-C6 179°; O4-C5-C6-O7 -179°; C5-C6-O7-H15 -179°; C5-C6-O8-H16 61°,22.2

CC(=O)OCC(O)(O)N(C)C

conformer,shape,energy above the lowest (kJ/mol)
1,C1-C2-O4-C5 179°; C2-O4-C5-C6 -69°; O4-C5-C6-O7 91°; C5-C6-O7-H17 -42°; C5-C6-O8-H18 -124°; hydrogen bond O7-H···O3 1.82 Å,0.0
2,C1-C2-O4-C5 -178°; C2-O4-C5-C6 -89°; O4-C5-C6-O7 58°; C5-C6-O7-H17 29°; C5-C6-O8-H18 177°; hydrogen bond O7-H···O3 2.06 Å,2.9
3,C1-C2-O4-C5 180°; C2-O4-C5-C6 -70°; O4-C5-C6-O7 -28°; C5-C6-O7-H17 177°; C5-C6-O8-H18 -42°; hydrogen bond O8-H···O3 1.85 Å,5.9
4,C1-C2-O4-C5 -180°; C2-O4-C5-C6 68°; O4-C5-C6-O7 -95°; C5-C6-O7-H17 44°; C5-C6-O8-H18 -162°; hydrogen bond O7-H···O3 1.84 Å,7.4
5,C1-C2-O4-C5 173°; C2-O4-C5-C6 -113°; O4-C5-C6-O7 67°; C5-C6-O7-H17 180°; C5-C6-O8-H18 48°,9.9

CC(=O)OCC(O)(O)S(C)(=O)=O

conformer,shape,energy above the lowest (kJ/mol)
1,C1-C2-O4-C5 -173°; C2-O4-C5-C6 -87°; O4-C5-C6-O7 175°; C5-C6-O7-H18 163°; C5-C6-O8-H19 34°; hydrogen bond O7-H···O12 2.17 Å; hydrogen bond O8-H···O3 1.99 Å,0.0
2,C1-C2-O4-C5 177°; C2-O4-C5-C6 -72°; O4-C5-C6-O7 88°; C5-C6-O7-H18 -35°; C5-C6-O8-H19 -178°; hydrogen bond O7-H···O3 1.84 Å,1.6
3,C1-C2-O4-C5 -177°; C2-O4-C5-C6 -69°; O4-C5-C6-O7 -37°; C5-C6-O7-H18 -165°; C5-C6-O8-H19 -42°; hydrogen bond O7-H···O12 2.18 Å; hydrogen bond O8-H···O3 1.80 Å,3.3
4,C1-C2-O4-C5 177°; C2-O4-C5-C6 179°; O4-C5-C6-O7 179°; C5-C6-O7-H18 -156°; C5-C6-O8-H19 -87°; hydrogen bond O7-H···O12 2.07 Å,11.6

CC(=O)OCC(O)(O)[Si](C)(C)C

conformer,shape,energy above the lowest (kJ/mol)
1,C1-C2-O4-C5 179°; C2-O4-C5-C6 -90°; O4-C5-C6-O7 60°; C5-C6-O7-H18 34°; C5-C6-O8-H19 -175°; hydrogen bond O7-H···O3 2.17 Å,0.0
2,C1-C2-O4-C5 -177°; C2-O4-C5-C6 -85°; O4-C5-C6-O7 74°; C5-C6-O7-H18 -3°; C5-C6-O8-H19 -98°; hydrogen bond O7-H···O3 1.90 Å,4.1
3,C1-C2-O4-C5 -180°; C2-O4-C5-C6 -68°; O4-C5-C6-O7 -31°; C5-C6-O7-H18 172°; C5-C6-O8-H19 -42°; hydrogen bond O8-H···O3 1.83 Å,4.1
4,C1-C2-O4-C5 179°; C2-O4-C5-C6 180°; O4-C5-C6-O7 -50°; C5-C6-O7-H18 49°; C5-C6-O8-H19 -174°,6.2
5,C1-C2-O4-C5 -179°; C2-O4-C5-C6 -177°; O4-C5-C6-O7 69°; C5-C6-O7-H18 -179°; C5-C6-O8-H19 -60°,11.6